Bonds broken and formed (computed, gas phase, 298.15 K, bond dissociation enthalpies in kJ/mol, from a machine-learned potential, ±2 kJ/mol)

C[N+]([O-])=CC(C)(C)C + N → CN + CC(C)C=[N+](C)[O-]; broken C-C in C[N+]([O-])=CC(C)(C)C 271.3, N-H in N 448.6; formed C-N in CN 352.4, C-H in CC(C)C=[N+](C)[O-] 316.4; ΔH 719.9 - 668.8 = 51.1 kJ/mol